## Bonds broken and formed, calculated (gas phase, 298.15 K, bond dissociation enthalpies in kcal/mol, ±0.5 kcal/mol)

Clc1ccc(Cl)s1 + C (methane) → Cc1ccc(Cl)s1 + Cl (hydrogen chloride)
Broken: C-Cl in Clc1ccc(Cl)s1 97.4, C-H in C (methane) 104.7
Formed: C-C in Cc1ccc(Cl)s1 108.5, Cl-H in Cl (hydrogen chloride) 103.0
ΔH = 202.1 - 211.5 = -9.4 kcal/mol

N#Cc1ccc(CN)s1 + CCl (chloromethane) → CCc1ccc(C#N)s1 + NCl
Broken: C-N in N#Cc1ccc(CN)s1 69.8, C-Cl in CCl (chloromethane) 83.6
Formed: C-C in CCc1ccc(C#N)s1 74.6, N-Cl in NCl 61.3
ΔH = 153.4 - 135.9 = 17.5 kcal/mol